## Computed isomers of C8H11NO3Si (isolated molecules, 298.15 K, ±2 kJ/mol)

isomer	relative enthalpy (kJ/mol)
Nc1ccc([SiH2]OCC(=O)O)cc1	0.0
Nc1ccc(CO[SiH2]C(=O)O)cc1	28.5
COc1ccc(N([SiH3])C(=O)O)cc1	82.9
COC(=O)[SiH2]OCc1ccncc1	102.0
Cc1ccc([SiH2]OC[N+](=O)[O-])cc1	303.1
O=[N+]([O-])c1ccc(COC[SiH3])cc1	494.6